## Conformers of COc1ccc([C@@H]2C[C@H]2CF)cc1 (calculated, gas phase, atoms numbered as in the SMILES, hydrogens last, from a machine-learned potential, ±0.4 kJ/mol)

conformer: shape | energy above the lowest (kJ/mol)
1: C1-O2-C3-C4 180°; C5-C6-C7-C8 33°; C8-C9-C10-F11 -81° | 0.0
2: C1-O2-C3-C4 180°; C5-C6-C7-C8 -148°; C8-C9-C10-F11 -81° | 0.4
3: C1-O2-C3-C4 0°; C5-C6-C7-C8 -42°; C8-C9-C10-F11 -81° | 2.6
4: C1-O2-C3-C4 -180°; C5-C6-C7-C8 127°; C8-C9-C10-F11 -80° | 2.8
5: C1-O2-C3-C4 179°; C5-C6-C7-C8 -61°; C8-C9-C10-F11 -80° | 2.9